Molecules relaxed and distorted, calculated positions (Å). Atoms in the order of the SMILES, hydrogens last

**C=C/C=C(/C(N)=O)C(=O)c1ccc([N+](=O)[O-])cc1**

6.172 eV higher:
28
positions
C -0.052 0.841 3.464
C -0.391 0.956 2.269
C -1.623 0.611 1.601
C -2.041 0.665 0.225
C -3.471 0.388 -0.157
N -3.742 0.823 -1.475
O -4.188 -0.120 0.728
C -0.982 0.836 -0.708
O -1.186 1.783 -1.701
C 0.395 0.211 -0.703
C 1.341 0.663 -1.636
C 2.573 -0.058 -1.731
C 2.655 -1.281 -1.061
N 3.950 -1.892 -1.097
O 4.009 -3.092 -0.539
O 4.925 -1.576 -1.762
C 1.718 -2.003 -0.417
C 0.364 -1.032 -0.254
H 0.795 0.936 3.981
H -1.055 0.754 4.110
H 0.539 1.274 1.448
H -2.527 0.530 2.242
H -3.140 1.371 -1.884
H -4.859 0.717 -1.476
H 1.335 1.534 -2.072
H 3.498 0.292 -2.174
H 1.639 -2.852 0.231
H -0.359 -1.462 0.422

Relaxed:
28
positions
C -0.181 0.896 3.505
C -0.348 0.941 2.176
C -1.638 0.669 1.572
C -1.947 0.660 0.260
C -3.404 0.450 -0.079
N -3.779 0.809 -1.328
O -4.168 -0.038 0.734
C -0.957 0.915 -0.822
O -1.182 1.723 -1.709
C 0.316 0.130 -0.848
C 1.382 0.634 -1.598
C 2.572 -0.070 -1.681
C 2.663 -1.287 -1.021
N 3.924 -2.043 -1.105
O 3.989 -3.100 -0.498
O 4.824 -1.562 -1.776
C 1.618 -1.821 -0.286
C 0.436 -1.098 -0.198
H 0.777 1.106 3.957
H -1.004 0.647 4.161
H 0.488 1.199 1.540
H -2.468 0.491 2.248
H -3.174 1.387 -1.885
H -4.760 0.757 -1.536
H 1.261 1.578 -2.107
H 3.416 0.298 -2.243
H 1.737 -2.776 0.200
H -0.393 -1.491 0.372

**C[Si](C)(C)/C=C/[C@@H](C=O)CCl**

Relaxed:
26
positions
C 1.303 -0.389 2.793
Si -0.220 -0.264 1.719
C -1.548 0.681 2.629
C -0.836 -1.969 1.276
C 0.207 0.659 0.155
C 0.112 0.133 -1.072
C 0.476 0.844 -2.349
C 1.860 0.376 -2.758
O 2.099 -0.234 -3.771
C -0.511 0.589 -3.471
Cl -2.112 1.262 -3.062
H 1.694 0.599 3.040
H 1.074 -0.899 3.730
H 2.095 -0.946 2.292
H -1.214 1.689 2.881
H -1.812 0.177 3.561
H -2.452 0.769 2.026
H -1.108 -2.515 2.182
H -0.076 -2.553 0.755
H -1.722 -1.919 0.642
H 0.535 1.696 0.221
H -0.216 -0.896 -1.203
H 0.548 1.915 -2.144
H 2.657 0.614 -2.032
H -0.642 -0.475 -3.644
H -0.189 1.056 -4.396

0.548 eV higher:
26
positions
C 1.265 -0.426 2.773
Si -0.215 -0.253 1.731
C -1.544 0.690 2.638
C -0.851 -1.965 1.239
C 0.167 0.637 0.172
C 0.105 0.128 -1.040
C 0.479 0.884 -2.304
C 1.823 0.377 -2.746
O 2.074 -0.236 -3.790
C -0.512 0.636 -3.471
Cl -2.118 1.259 -3.062
H 1.705 0.621 3.042
H 1.050 -0.913 3.753
H 2.083 -0.974 2.256
H -1.209 1.702 2.889
H -1.801 0.166 3.545
H -2.495 0.764 1.999
H -1.113 -2.494 2.216
H -0.082 -2.552 0.721
H -1.730 -1.939 0.618
H 0.523 1.710 0.205
H -0.187 -0.894 -1.208
H 0.562 1.931 -2.159
H 2.618 0.643 -2.041
H -0.645 -0.505 -3.661
H -0.222 1.052 -4.387

**COCC(O)(OC)OC**

0.413 eV higher:
21
positions
C -2.456 -1.150 1.568
O -1.407 -0.219 1.206
C -0.484 -0.848 0.385
C 0.676 0.149 0.209
O 1.291 0.475 1.353
O 0.258 1.353 -0.336
C -0.534 1.296 -1.530
O 1.554 -0.509 -0.655
C 2.746 0.239 -0.957
H -3.149 -0.556 2.225
H -2.077 -1.962 2.107
H -2.997 -1.473 0.693
H -0.931 -1.140 -0.558
H -0.046 -1.706 0.865
H 0.672 0.934 1.907
H -0.087 0.675 -2.217
H -1.551 0.957 -1.291
H -0.616 2.334 -1.939
H 3.307 0.311 0.019
H 2.533 1.185 -1.315
H 3.303 -0.397 -1.658

Relaxed:
21
positions
C -2.452 -1.115 1.579
O -1.424 -0.223 1.212
C -0.475 -0.842 0.380
C 0.663 0.147 0.169
O 1.295 0.442 1.369
O 0.234 1.380 -0.341
C -0.554 1.302 -1.515
O 1.552 -0.495 -0.671
C 2.750 0.234 -0.926
H -3.134 -0.574 2.227
H -2.050 -1.980 2.115
H -2.997 -1.470 0.699
H -0.914 -1.134 -0.579
H -0.051 -1.731 0.854
H 0.659 0.936 1.893
H -0.096 0.645 -2.256
H -1.564 0.956 -1.290
H -0.606 2.311 -1.914
H 3.330 0.354 -0.014
H 2.526 1.214 -1.345
H 3.307 -0.357 -1.646

**COCN(Cc1ccccc1)C(=O)O**

5.893 eV higher:
27
positions
C 2.157 -3.114 -0.250
O 1.817 -1.895 -0.877
C 0.465 -1.349 -0.878
N 0.144 -0.983 0.556
C 0.656 0.345 0.785
C 0.024 1.338 0.241
C 0.577 2.230 -0.640
C -0.085 3.236 -1.339
C -1.432 3.435 -0.987
C -1.987 2.766 0.160
C -1.427 1.737 0.545
C -0.826 -1.653 1.157
O -1.187 -1.235 2.224
O -1.171 -2.935 0.804
H 3.080 -3.383 -0.472
H 1.353 -3.921 -0.679
H 1.804 -2.891 1.014
H 0.374 -0.651 -1.489
H -0.164 -2.314 -1.118
H 1.758 0.204 0.530
H 0.568 0.309 1.927
H 1.614 2.023 -0.888
H 0.522 3.906 -2.160
H -1.938 4.420 -1.453
H -3.072 3.041 0.281
H -1.984 1.026 1.160
H -1.786 -3.202 1.448

Relaxed:
27
positions
C 2.076 -3.089 -0.203
O 1.831 -1.887 -0.910
C 0.484 -1.501 -0.860
N 0.087 -1.049 0.454
C 0.639 0.226 0.904
C -0.053 1.400 0.261
C 0.591 2.162 -0.709
C -0.063 3.229 -1.320
C -1.369 3.537 -0.963
C -2.019 2.778 0.008
C -1.366 1.716 0.617
C -0.796 -1.691 1.254
O -1.194 -1.289 2.326
O -1.207 -2.876 0.734
H 3.129 -3.320 -0.330
H 1.471 -3.905 -0.604
H 1.856 -2.977 0.860
H 0.391 -0.668 -1.554
H -0.173 -2.315 -1.160
H 1.699 0.229 0.654
H 0.533 0.259 1.984
H 1.610 1.923 -0.986
H 0.448 3.815 -2.072
H -1.879 4.366 -1.434
H -3.034 3.020 0.292
H -1.864 1.124 1.374
H -1.830 -3.219 1.382